## Electron affinities of radicals, computed (isolated molecules, 298.15 K, ±0.5 kcal/mol)

radical	anion	electron affinity (kcal/mol)
CP(C)(=O)[CH]C(=O)NCS	CP(C)(=O)[CH-]C(=O)NCS	61.8
CP(C)(=O)CC(=O)NC[S]	CP(C)(=O)CC(=O)NC[S-]	62.4
CP(C)(=O)CC(=O)[N]CS	CP(C)(=O)CC(=O)[N-]CS	82.4